**Computed enthalpies of isomers of C12H13NO3 (isolated molecules, 298.15 K, from a machine-learned potential, ±0.7 kcal/mol)**

{"isomer": "C=C[C@H](CC=O)Cc1ccc([N+](=O)[O-])cc1", "delta_h_relative_to_the_lowest_isomer_listed_kcal_per_mol": 100.4}
{"isomer": "O=C(/C=C/C[N+](=O)[O-])CCc1ccccc1", "delta_h_relative_to_the_lowest_isomer_listed_kcal_per_mol": 94.6}
{"isomer": "O=C[C@H]1CC[C@@H](c2ccc([N+](=O)[O-])cc2)C1", "delta_h_relative_to_the_lowest_isomer_listed_kcal_per_mol": 84.7}
{"isomer": "CC(=O)c1cccc2c1CCC[C@H]2[N+](=O)[O-]", "delta_h_relative_to_the_lowest_isomer_listed_kcal_per_mol": 73.2}
{"isomer": "C=C[C@H](CC(=O)O)O/C=C\\c1ccncc1", "delta_h_relative_to_the_lowest_isomer_listed_kcal_per_mol": 44.2}
{"isomer": "C=C(CO/C=C\\c1ccc(N)cc1)C(=O)O", "delta_h_relative_to_the_lowest_isomer_listed_kcal_per_mol": 38.3}
{"isomer": "COc1ccc(COC(=O)CCC#N)cc1", "delta_h_relative_to_the_lowest_isomer_listed_kcal_per_mol": 30.6}
{"isomer": "CO[C@H](Cc1ccc(C#N)cc1)OC(C)=O", "delta_h_relative_to_the_lowest_isomer_listed_kcal_per_mol": 23.3}
{"isomer": "C=CCC(=O)Nc1cccc(C(=O)OC)c1", "delta_h_relative_to_the_lowest_isomer_listed_kcal_per_mol": 18.3}
{"isomer": "O=C(O)CNC(=O)c1cccc(C2CC2)c1", "delta_h_relative_to_the_lowest_isomer_listed_kcal_per_mol": 15.7}
{"isomer": "CC(=O)O[C@H]1CC(=O)N(c2ccccc2)C1", "delta_h_relative_to_the_lowest_isomer_listed_kcal_per_mol": 2.4}
{"isomer": "O=C(O)[C@H]1CCN(c2ccccc2)C(=O)C1", "delta_h_relative_to_the_lowest_isomer_listed_kcal_per_mol": 0.0}